# Electron affinities of radicals, calculated (isolated molecules, 298.15 K, machine-learned potential, ±0.5 kcal/mol)

| radical | anion | electron affinity (kcal/mol) |
| --- | --- | --- |
| COC(=O)c1ccc2ccc(C[O])nc2c1 | COC(=O)c1ccc2ccc(C[O-])nc2c1 | 56.1 |
| CS[C]1CC(Br)CCC1=O | CS[C-]1CC(Br)CCC1=O | 47.5 |
| CSC1CC(Br)C[CH]C1=O | CSC1CC(Br)C[CH-]C1=O | 50.1 |